# Reaction enthalpies from bond strengths (computed, isolated molecules, 298.15 K, bond dissociation enthalpies in kJ/mol, from a machine-learned potential, ±2 kJ/mol)

CSCNC(=O)OCCN + ClCl (chlorine) -> CSCNC(=O)OCCCl + NCl; broken C-N in CSCNC(=O)OCCN 363.8, Cl-Cl in ClCl (chlorine) 242.0; formed C-Cl in CSCNC(=O)OCCCl 356.9, N-Cl in NCl 256.4; ΔH 605.8 - 613.3 = -7.5 kJ/mol